## Reaction enthalpies from bond strengths (computed, gas phase, 298.15 K, bond dissociation enthalpies in kcal/mol, from a machine-learned potential, ±0.5 kcal/mol)

NC(=O)C(C=O)C[SiH3] + S -> O=CS + NC(=O)CC[SiH3]: ΔH -0.6 kcal/mol
  broken: C-C in NC(=O)C(C=O)C[SiH3] 73.7, S-H in S 90.9
  formed: C-S in O=CS 73.9, C-H in NC(=O)CC[SiH3] 91.3